Electron affinities of radicals, calculated (gas phase, 298.15 K, ±0.5 kcal/mol)

radical: anion; electron affinity (kcal/mol)
C#CC([CH]C#N)C(=O)O: C#CC([CH-]C#N)C(=O)O; 53.0
C#C[C](CC#N)C(=O)O: C#C[C-](CC#N)C(=O)O; 60.9
[C]#CC(CC#N)C(=O)O: [C-]#CC(CC#N)C(=O)O; 95.3
C#CC(CC#N)C([O])=O: C#CC(CC#N)C(=O)[O-]; 97.2